Calculated bonds broken and formed (isolated molecules, 298.15 K, bond dissociation enthalpies in kcal/mol, machine-learned potential, ±0.5 kcal/mol):

C1CC(CO[SiH2]C2CC2)C1 + Cl (hydrogen chloride) -> ClC1([SiH2]OCC2CCC2)CC1 + [H][H] (hydrogen)
Broken: C-H in C1CC(CO[SiH2]C2CC2)C1 103.1, Cl-H in Cl (hydrogen chloride) 103.0
Formed: C-Cl in ClC1([SiH2]OCC2CCC2)CC1 86.5, H-H in [H][H] (hydrogen) 104.1
ΔH = 206.1 - 190.6 = 15.5 kcal/mol

C=C(C)[SiH2]OCC#CC + C (methane) -> C=C(C)[SiH2]OC + CC#CC
Broken: O-C in C=C(C)[SiH2]OCC#CC 82.3, C-H in C (methane) 104.7
Formed: O-C in C=C(C)[SiH2]OC 93.5, C-H in CC#CC 90.8
ΔH = 187.0 - 184.3 = 2.7 kcal/mol